Calculated electron affinities of radicals (gas phase, 298.15 K, ±2 kJ/mol)

radical: anion, electron affinity (kJ/mol)
[O]C(=O)CCCCCF: O=C([O-])CCCCCF, 338.6
O=C(O)[CH]CCCCF: O=C(O)[CH-]CCCCF, 181.0